# Tautomers, calculated (gas phase, 298.15 K, machine-learned potential, ±0.02 eV)

tautomer A           tautomer B           ΔH (A to B) (eV)  ΔG (A to B) (eV)  B at equilibrium (%)
C=CC1CC(=O)N(C=C)C1  C=CC1C=C(O)N(C=C)C1  1.175             1.163             <1